Isomers of C12H20OS, calculated (isolated molecules, 298.15 K, machine-learned potential, ±3 kJ/mol)

{"isomer": "C1CO[C@@H]2[C@@H](C1)CC[C@@H]1SCCC[C@@H]21", "relative_enthalpy_kj_per_mol": 0.0}
{"isomer": "C1CC[C@@]23CCCO[C@H]2CSC[C@H]3C1", "relative_enthalpy_kj_per_mol": 22.8}